Enthalpies of isomers, calculated (gas phase, 298.15 K):

C16H20N4O (±1.3 kJ/mol):

isomer	relative enthalpy (kJ/mol)
C#C[C@]12[C@H](CN)C[C@H]1CC[C@@H]2C(=O)c1ccc(NN)nc1	0
C#C[C@]12[C@@H](CN)C[C@H]1CC[C@@H]2C(=O)c1ccc(NN)nc1	0
C#C[C@]12[C@@H](CN)C[C@H]1CC[C@H]2C(=O)c1ccc(NN)nc1	10
C#C[C@]12[C@@H](CC[C@H]1C(=O)c1ccc(NN)nc1)C[C@H]2CN	86

C16H15N (±1.1 kJ/mol):

isomer	relative enthalpy (kJ/mol)
C=C(C)/C=C/C=C/C=C/c1ccc(C#N)cc1	0
C=C(C)/C=C/C=C\C=C\c1ccc(C#N)cc1	6
C=C(C)/C=C/C=C/C=C\c1ccc(C#N)cc1	10
C=C(C)/C=C/C=C\C=C/c1ccc(C#N)cc1	17

C6H9NO2 (±0.8 kJ/mol):

isomer	relative enthalpy (kJ/mol)
C=CC/C=N/CC(=O)O	0
C=CC/C=N\CC(=O)O	7

C10H13F2N3O (±3 kJ/mol):

isomer	relative enthalpy (kJ/mol)
CC(C)[C@H]1NCc2c(ncnc2C(F)F)O1	0
CN(C)c1ncc2c(c1C(F)F)NC[C@H]2O	44
FC(F)c1cccnc1NCN1CCOC1	87

C11H13F2N4O5PS (±1.4 kJ/mol):

isomer	relative enthalpy (kJ/mol)
COC(=O)c1cc2c(cc1S(N)(=O)=O)nnn2[P@](C)[C@@H](O)C(F)F	0
COC(=O)c1cc2c(cc1S(N)(=O)=O)nnn2[P@](C)[C@H](O)C(F)F	9

C8H8N2O3 (±1 kJ/mol):

isomer	relative enthalpy (kJ/mol)
O=[N+]([O-])c1ccc(C/C=N/O)cc1	0
O=[N+]([O-])c1ccc(C/C=N\O)cc1	1

C12H12F3N3O3S (±1.3 kJ/mol):

isomer	relative enthalpy (kJ/mol)
NC(=O)c1c(OC(F)(F)F)cncc1C(=O)[C@H]1SCC[C@@H]1N	0
NC(=O)c1c(OC(F)(F)F)cncc1C(=O)[C@H]1SCC[C@H]1N	7

C14H19N3O3S2 (±4 kJ/mol):

isomer	relative enthalpy (kJ/mol)
COC(=O)c1cc(NC(=O)N[C@H]2CC[C@H]3CS[C@H](C)[C@H]32)ns1	0
O=S(=O)(Nc1cccnc1)[C@H]1OCS[C@H]2C[C@H]3NCC[C@H]3[C@@H]12	216
C#C[C@H]1C[C@@H](C[C@H](O)COc2cnsn2)CSC[C@H]1C(N)=O	278